**Tautomers (calculated, isolated molecules, 298.15 K, ±2 kJ/mol)**

| tautomer A | tautomer B | ΔH (A to B) (kJ/mol) | ΔG (A to B) (kJ/mol) | B at equilibrium (%) |
| --- | --- | --- | --- | --- |
| O=C(CO)C(O)CCl | OCC(O)=C(O)CCl | 38 | 36 | <1 |
| O=C(CO)C(O)CCl | O=CC(O)C(O)CCl | 4 | 4 | 15 |
| O=C(CO)C(O)CCl | OCC(O)C(O)=CCl | 39 | 40 | <1 |
| O=C(CO)C(O)CCl | O=C(CCl)C(O)CO | 1 | 1 | 41 |
| N#COCc1nn[nH]n1 | N#COCc1nnn[nH]1 | 4 | 5 | 10 |
| CN(C)COC(=O)NCCc1ccccc1 | CN(C)COC(O)=NCCc1ccccc1 | 83 | 83 | <1 |
| CC(=O)NCOC(=O)NCN | CC(O)=NCOC(=O)NCN | 58 | 63 | <1 |
| CC(=O)NCOC(=O)NCN | CC(O)=NCOC(O)=NCN | 137 | 143 | <1 |
| CC(=O)NCOC(=O)NCN | CC(=O)NCOC(O)=NCN | 85 | 87 | <1 |
| CC(=O)NCOC(=O)NCN | C=C(O)NCOC(O)=NCN | 176 | 185 | <1 |
| OCc1ccnc(O)c1 | O=c1cc(CO)cc[nH]1 | 1 | 1 | 45 |
| Nc1ccc(C=CC(=O)CS)cc1 | NC1=CC=C(C=CC(=O)C=S)CC1 | 126 | 126 | <1 |
| Nc1ccc(C=CC(=O)CS)cc1 | N=C1C=CC(C=CC(O)C=S)C=C1 | 190 | 192 | <1 |
| Nc1ccc(C=CC(=O)CS)cc1 | N=C1C=CC(=CCC(=O)CS)C=C1 | 87 | 89 | <1 |
| Nc1ccc(C=CC(=O)CS)cc1 | N=C1C=CC(C=CC(=O)CS)=CC1 | 112 | 111 | <1 |